Computed positions (bohr) and forces (hartree/bohr, ±0.00018), distorted molecules. Atoms in the order of the SMILES, hydrogens last

**O=CCSC(=O)CC(F)F**

Energy above the relaxed shape: 0.0982 hartree

{"atoms": ["O", "C", "C", "S", "C", "O", "C", "C", "F", "F", "H", "H", "H", "H", "H", "H"],
 "positions": [[-5.893, 0.998, 5.3], [-4.426, 0.524, 3.348], [-3.777, 2.376, 1.466], [-0.476, 2.567, 1.002], [0.508, 0.223, -0.933], [-1.119, -1.125, -1.73], [3.068, 0.371, -1.703], [4.038, -2.389, -1.697], [3.867, -3.713, 0.652], [6.391, -2.795, -2.728], [-3.44, -1.233, 3.124], [-4.518, 1.476, -0.43], [-4.678, 4.293, 1.541], [4.33, 1.604, -0.44], [3.048, 0.665, -3.69], [2.484, -4.107, -2.743]],
 "forces": [[0.066, -0.0254, -0.0932], [-0.0696, 0.0254, 0.1185], [-0.0317, 0.0028, -0.0771], [0.0284, 0.059, 0.045], [-0.072, 0.0162, 0.012], [-0.0101, -0.0435, -0.0258], [0.0827, -0.0386, 0.0222], [-0.0485, -0.1104, -0.0202], [0.0208, 0.0399, -0.0118], [-0.0241, 0.0186, 0.0204], [-0.0002, -0.0171, 0.0034], [0.0118, 0.0151, 0.0293], [0.0139, -0.019, 0.0086], [-0.0198, -0.0141, -0.0268], [0.0068, 0.021, -0.0168], [0.0456, 0.0703, 0.0122]]}

**CC(=O)N[C@@H]1CC[C@@H](S)C1**

Energy above the relaxed shape: 0.0205 hartree

{"atoms": ["C", "C", "O", "N", "C", "C", "C", "C", "S", "C", "H", "H", "H", "H", "H", "H", "H", "H", "H", "H", "H", "H", "H"],
 "positions": [[-0.31, -4.04, 5.329], [-0.54, -2.144, 3.242], [-2.492, -0.704, 2.988], [1.407, -1.981, 1.655], [1.619, -0.261, -0.544], [1.191, 2.611, 0.102], [-1.161, 3.386, -1.425], [-1.151, 1.619, -3.693], [1.275, 2.399, -6.062], [-0.521, -0.87, -2.621], [-1.869, -5.315, 5.132], [-0.631, -2.916, 7.18], [1.421, -4.981, 5.424], [2.965, -3.119, 2.048], [3.404, -0.614, -1.36], [2.849, 3.548, -0.448], [0.808, 2.801, 2.121], [-1.06, 5.422, -1.991], [-2.845, 3.0, -0.307], [-2.969, 1.566, -4.749], [0.614, 4.833, -6.398], [0.249, -2.309, -3.91], [-2.104, -1.679, -1.622]],
 "forces": [[-0.0329, 0.0461, 0.0329], [-0.0587, 0.0498, -0.0086], [0.0556, -0.0459, 0.0091], [0.0407, -0.0116, -0.012], [-0.0522, -0.0003, 0.0083], [-0.0236, -0.0338, 0.0083], [0.0141, 0.0183, -0.0061], [-0.0203, 0.0165, -0.0284], [-0.0016, 0.0045, 0.0034], [0.0386, -0.0258, 0.0266], [-0.0067, -0.01, 0.0016], [0.0057, -0.0212, -0.0295], [0.0268, -0.0155, -0.0005], [-0.0235, 0.0168, -0.0071], [0.0209, -0.0008, -0.0057], [0.0194, 0.0201, -0.0055], [0.0053, 0.0024, -0.0036], [-0.0054, -0.017, 0.0055], [-0.0004, 0.0023, -0.0002], [0.0105, 0.0026, 0.0101], [0.001, -0.0043, 0.0008], [-0.0063, 0.0071, -0.0013], [-0.0067, -0.0001, 0.002]]}

**C[S@@](=O)/C=C/C(=O)CCC#N**

Energy above the relaxed shape: 0.2687 hartree

{"atoms": ["C", "S", "O", "C", "C", "C", "O", "C", "C", "C", "N", "H", "H", "H", "H", "H", "H", "H", "H", "H"],
 "positions": [[-0.189, 4.011, -6.287], [2.418, 2.205, -5.05], [3.64, 4.129, -3.561], [0.643, 0.427, -3.277], [1.31, 0.475, -0.609], [-0.558, -1.447, 0.643], [-2.009, -3.316, -0.056], [-0.2, -1.306, 3.659], [-1.363, -3.568, 4.972], [-0.964, -3.13, 7.7], [-0.3, -2.734, 9.906], [-1.411, 5.11, -4.9], [0.341, 5.619, -7.686], [-1.599, 3.16, -7.597], [-0.832, -1.116, -4.139], [2.424, 1.168, -0.028], [2.073, -1.699, 3.909], [-0.492, 0.604, 4.438], [-0.909, -5.247, 4.237], [-3.439, -3.104, 4.738]],
 "forces": [[-0.0466, 0.052, -0.0505], [-0.0028, 0.0424, -0.0772], [0.0315, 0.0138, 0.0306], [-0.0291, -0.0638, 0.0979], [-0.5635, -0.363, -0.3539], [-0.0105, -0.0537, 0.0622], [0.0669, 0.0945, -0.0025], [0.0786, -0.0165, -0.0382], [-0.0718, 0.1118, 0.0425], [0.0513, 0.0048, 0.1218], [-0.0426, -0.0215, -0.1276], [0.0248, -0.0229, -0.0018], [0.0144, -0.0265, 0.028], [0.0112, -0.0165, 0.0149], [0.0384, 0.0438, 0.0261], [0.4699, 0.3012, 0.2601], [-0.0488, 0.0181, -0.0094], [-0.006, -0.0123, -0.0005], [0.0192, -0.0631, -0.0222], [0.0153, -0.0224, -0.0003]]}

**CP(C)C(=N)Cc1ccccc1**

Energy above the relaxed shape: 0.0140 hartree

{"atoms": ["C", "P", "C", "C", "N", "C", "C", "C", "C", "C", "C", "C", "H", "H", "H", "H", "H", "H", "H", "H", "H", "H", "H", "H", "H", "H"],
 "positions": [[3.62, -3.577, -4.052], [4.696, -2.453, -0.939], [4.76, -5.432, 0.805], [1.722, -1.123, 0.26], [0.925, -1.834, 2.42], [0.506, 0.906, -1.385], [-1.579, 2.323, -0.089], [-1.242, 4.396, 1.344], [-2.964, 5.72, 2.642], [-5.439, 4.844, 2.506], [-5.986, 2.707, 1.079], [-4.066, 1.458, -0.209], [1.892, -4.694, -3.927], [3.319, -1.991, -5.327], [5.109, -4.747, -4.858], [5.031, -5.033, 2.802], [3.005, -6.481, 0.581], [6.345, -6.558, 0.127], [-0.652, -0.836, 2.925], [1.99, 2.202, -2.006], [-0.214, -0.012, -3.088], [0.875, 5.144, 1.473], [-2.524, 7.38, 3.749], [-6.928, 5.818, 3.507], [-7.905, 2.015, 0.965], [-4.496, -0.207, -1.317]],
 "forces": [[-0.0005, 0.0001, -0.0001], [-0.0001, 0.0002, 0.0], [0.0006, -0.0001, 0.0001], [-0.0001, 0.0003, 0.0007], [-0.0003, 0.0002, -0.0001], [0.0017, 0.0035, 0.0018], [-0.0255, -0.0333, -0.0191], [0.1243, 0.0409, 0.0054], [-0.0441, 0.0108, 0.0163], [-0.0073, 0.0029, 0.0037], [-0.0009, 0.0002, 0.0], [-0.003, -0.007, -0.0042], [0.0002, 0.0, 0.0001], [0.0, 0.0001, 0.0001], [0.0003, -0.0002, -0.0002], [0.0, 0.0, -0.0001], [-0.0003, -0.0002, 0.0], [-0.0002, 0.0001, 0.0], [0.0003, -0.0003, 0.0], [-0.0001, 0.0002, 0.0004], [-0.0006, 0.0004, 0.0003], [-0.0449, -0.016, -0.0028], [0.0031, -0.0021, -0.0022], [-0.0013, -0.0004, -0.0001], [0.0004, 0.0001, 0.0], [-0.0013, -0.0004, -0.0001]]}